Computed proton affinities (gas phase, 298.15 K, from a machine-learned potential, ±1.9 kJ/mol)

OCOc1nnn[nH]1:

| ion formed | atom | proton affinity (kJ/mol) |
| --- | --- | --- |
| OCOc1[nH]nn[nH+]1 | N | 869 |
| OCOc1n[nH+]n[nH]1 | N | 857 |
| OCOc1nn[nH+][nH]1 | N | 801 |

C=NC(=O)CN(C)C:

| ion formed | atom | proton affinity (kJ/mol) |
| --- | --- | --- |
| C=NC(=O)C[NH+](C)C | N | 961 |
| C=[NH+]C(=O)CN(C)C | N | 907 |

COCC=NCS:

| ion formed | atom | proton affinity (kJ/mol) |
| --- | --- | --- |
| COCC=[NH+]CS | N | 948 |
| COCC=NC[SH2+] | S | 802 |

CNc1ccccc1:

| ion formed | atom | proton affinity (kJ/mol) |
| --- | --- | --- |
| C[NH2+]c1ccccc1 | N | 913 |

C=CCS(=O)(=O)NCO:

| ion formed | atom | proton affinity (kJ/mol) |
| --- | --- | --- |
| C=CCS(=O)(=[OH+])NCO | O | 816 |
| C=CCS(=O)(=O)NC[OH2+] | O | 804 |

Cc1ccc(S)s1:

| ion formed | atom | proton affinity (kJ/mol) |
| --- | --- | --- |
| Cc1ccc([SH2+])s1 | S | 789 |